**Heats of reaction (computed, gas phase, 298.15 K, ±2 kJ/mol)**

reaction	type	reaction enthalpy (kJ/mol)	Gibbs energy of reaction (kJ/mol)
O=C1CCC1S + CN ⇌ CN=C1CCC1S + O	imine formation with methylamine	-6.5	0.1
O=C1CCC1S + O ⇌ OC1(O)CCC1S	hydration of the carbonyl group	-34.8	18.2
O=C1CCC1S + [H][H] ⇌ OC1CCC1S	hydrogenation of the C=O bond	-67.2	-25.1
O=C1CCC1S + ClCl ⇌ O=C1C(S)CC1Cl + Cl	chlorination of a saturated carbon	-114.1	-110.3